Effects of one substituent, computed (gas phase, 298.15 K, ±2 kJ/mol)

**Bond dissociation enthalpy**

substituent	molecule	product	bond dissociation enthalpy (kJ/mol)
ethynyl	C#CCCC(C)OP(=O)(OC)OC	C#C[CH]CC(C)OP(=O)(OC)OC + [H]	370.3
carboxy	COP(=O)(OC)OC(C)CCC(=O)O	COP(=O)(OC)OC(C)C[CH]C(=O)O + [H]	394.9
hydroxy	COP(=O)(OC)OC(C)CCO	COP(=O)(OC)OC(C)C[CH]O + [H]	396.6
nitro	COP(=O)(OC)OC(C)CC[N+](=O)[O-]	COP(=O)(OC)OC(C)C[CH][N+](=O)[O-] + [H]	405.4
cyclopropyl	COP(=O)(OC)OC(C)CCC1CC1	COP(=O)(OC)OC(C)C[CH]C1CC1 + [H]	407.8
isopropyl	COP(=O)(OC)OC(C)CCC(C)C	COP(=O)(OC)OC(C)C[CH]C(C)C + [H]	412.3
tert-butyl	COP(=O)(OC)OC(C)CCC(C)(C)C	COP(=O)(OC)OC(C)C[CH]C(C)(C)C + [H]	414.7
H	CCC(C)OP(=O)(OC)OC	[CH2]CC(C)OP(=O)(OC)OC + [H]	427.8

**Deprotonation enthalpy**

substituent	molecule	product	deprotonation enthalpy (kJ/mol)
carboxy	CC(=O)CNC(=O)CC(=O)O	CC(=O)[CH-]NC(=O)CC(=O)O	1420.4
cyano	CC(=O)CNC(=O)CC#N	CC(=O)[CH-]NC(=O)CC#N	1450.4
formyl	CC(=O)CNC(=O)CC=O	CC(=O)[CH-]NC(=O)CC=O	1453.0
hydroxy	CC(=O)CNC(=O)CO	CC(=O)[CH-]NC(=O)CO	1455.6
trifluoromethyl	CC(=O)CNC(=O)CC(F)(F)F	CC(=O)[CH-]NC(=O)CC(F)(F)F	1455.7
benzyl	CC(=O)CNC(=O)CCc1ccccc1	CC(=O)[CH-]NC(=O)CCc1ccccc1	1466.5
methoxycarbonyl	COC(=O)CC(=O)NCC(C)=O	COC(=O)CC(=O)N[CH-]C(C)=O	1469.3
phenyl	CC(=O)CNC(=O)Cc1ccccc1	CC(=O)[CH-]NC(=O)Cc1ccccc1	1469.3
methylthio	CSCC(=O)NCC(C)=O	CSCC(=O)N[CH-]C(C)=O	1472.4
ethynyl	C#CCC(=O)NCC(C)=O	C#CCC(=O)N[CH-]C(C)=O	1473.1
methyl	CCC(=O)NCC(C)=O	CCC(=O)N[CH-]C(C)=O	1478.0
dimethylamino	CC(=O)CNC(=O)CN(C)C	CC(=O)[CH-]NC(=O)CN(C)C	1482.8

**Proton affinity**

substituent	molecule	product	proton affinity (kJ/mol)
methylsulfonyl	COc1cc(S(C)(=O)=O)[nH]n1	COc1cc(S(C)(=O)=O)[nH][nH+]1	877.6
formyl	COc1cc(C=O)[nH]n1	COc1cc(C=O)[nH][nH+]1	881.0
fluoro	COc1cc(F)[nH]n1	COc1cc(F)[nH][nH+]1	890.8
carbamoyl	COc1cc(C(N)=O)[nH]n1	COc1cc(C(N)=O)[nH][nH+]1	900.5
mercapto	COc1cc(S)[nH]n1	COc1cc(S)[nH][nH+]1	907.4
H	COc1cc[nH]n1	COc1cc[nH][nH+]1	910.2
methylthio	COc1cc(SC)[nH]n1	COc1cc(SC)[nH][nH+]1	928.6
propargyl	C#CCc1cc(OC)n[nH]1	C#CCc1cc(OC)[nH+][nH]1	930.1
hydroxymethyl	COc1cc(CO)[nH]n1	COc1cc(CO)[nH][nH+]1	935.9
4-methoxyphenyl	COc1ccc(-c2cc(OC)n[nH]2)cc1	COc1ccc(-c2cc(OC)[nH+][nH]2)cc1	947.4
aminomethyl	COc1cc(CN)[nH]n1	COc1cc(CN)[nH][nH+]1	947.4